Electron affinities of radicals, calculated (gas phase, 298.15 K, ±1.8 kJ/mol)

radical: anion | electron affinity (kJ/mol)
N#C[CH]C1COO1: N#C[CH-]C1COO1 | 241.5
[O]C(=O)C1COO1: O=C([O-])C1COO1 | 387.9
O=C[C]1COO1: O=C[C-]1COO1 | 161.7